## Computed bond dissociation enthalpies of CC(C)(C)C(=O)Cc1ccc(Cl)cc1 (isolated molecules, 298.15 K, ±0.6 kcal/mol)

bond: radicals formed | bond dissociation enthalpy (kcal/mol)
- C-H: CC(C)(C)C(=O)Cc1c[c]c(Cl)cc1 + [H] | 114.3
- C-H: CC(C)(C)C(=O)Cc1[c]cc(Cl)cc1 + [H] | 112.6
- C-H: [CH2]C(C)(C)C(=O)Cc1ccc(Cl)cc1 + [H] | 101.2
- C-C: [CH2]C(=O)C(C)(C)C + Clc1cc[c]cc1 | 97.3
- C-Cl: CC(C)(C)C(=O)Cc1cc[c]cc1 + [Cl] | 97.1
- C-H: CC(C)(C)C(=O)[CH]c1ccc(Cl)cc1 + [H] | 83.3
- C-C: C[C](C)C + O=[C]Cc1ccc(Cl)cc1 | 80.5
- C-C: [CH3] + C[C](C)C(=O)Cc1ccc(Cl)cc1 | 77.2
- C-C: CC(C)(C)[C]=O + [CH2]c1ccc(Cl)cc1 | 69.5